**Conformers (computed, gas phase, atoms numbered as in the SMILES, hydrogens last, machine-learned potential, ±0.004 eV)**

C#C[C@@]1(S(N)(=O)=O)N[C@@H](NC)C[C@@H]2CNN[C@@H]21:

conformer,shape,relative energy (eV)
1,C2-C3-S4-N5 -178°; C3-S4-N5-H19 -67°; N8-C9-N10-C11 -155°; C2 on C3 axial; S4 on C3 equatorial; N10 on C9 axial; C14 on C13 equatorial; N16 on C17 axial,0.000
2,C2-C3-S4-N5 168°; C3-S4-N5-H19 -76°; N8-C9-N10-C11 -167°,0.084
3,C2-C3-S4-N5 178°; C3-S4-N5-H19 95°; N8-C9-N10-C11 -61°,0.111
4,C2-C3-S4-N5 173°; C3-S4-N5-H19 -68°; N8-C9-N10-C11 -157°,0.123
5,C2-C3-S4-N5 58°; C3-S4-N5-H19 125°; N8-C9-N10-C11 -171°,0.221

C#C[C@@]1(S(N)(=O)=O)N[C@@H](NC)C[C@@H]2CNN[C@H]21:

conformer,shape,relative energy (eV)
1,C2-C3-S4-N5 -42°; C3-S4-N5-H19 -54°; N8-C9-N10-C11 -61°; C2 on C3 axial; S4 on C3 equatorial; N10 on C9 axial; C14 on C13 equatorial; N16 on C17 equatorial,0.000
2,C2-C3-S4-N5 -51°; C3-S4-N5-H19 -59°; N8-C9-N10-C11 -167°; C2 on C3 axial; S4 on C3 equatorial; N10 on C9 axial; C14 on C13 equatorial; N16 on C17 equatorial,0.015
3,C2-C3-S4-N5 -42°; C3-S4-N5-H19 -53°; N8-C9-N10-C11 -165°; C2 on C3 axial; S4 on C3 equatorial; N10 on C9 axial; C14 on C13 equatorial; N16 on C17 equatorial,0.025
4,C2-C3-S4-N5 -48°; C3-S4-N5-H19 127°; N8-C9-N10-C11 -167°; C2 on C3 axial; S4 on C3 equatorial; N10 on C9 axial; C14 on C13 equatorial; N16 on C17 equatorial,0.108
5,C2-C3-S4-N5 -167°; C3-S4-N5-H19 120°; N8-C9-N10-C11 -167°; C2 on C3 axial; S4 on C3 equatorial; N10 on C9 axial; C14 on C13 equatorial; N16 on C17 equatorial,0.167

C#C[C@@]1(S(N)(=O)=O)N[C@@H](NC)C[C@H]2CNN[C@H]21:

conformer,shape,relative energy (eV)
1,C2-C3-S4-N5 60°; C3-S4-N5-H19 -69°; N8-C9-N10-C11 -77°; C2 on C3 equatorial; S4 on C3 axial; N10 on C9 equatorial; C14 on C13 equatorial; N16 on C17 axial,0.000
2,C2-C3-S4-N5 59°; C3-S4-N5-H19 -70°; N8-C9-N10-C11 62°; C2 on C3 equatorial; S4 on C3 axial; N10 on C9 equatorial; C14 on C13 equatorial; N16 on C17 axial,0.083
3,C2-C3-S4-N5 58°; C3-S4-N5-H19 56°; N8-C9-N10-C11 -175°,0.113
4,C2-C3-S4-N5 56°; C3-S4-N5-H19 -117°; N8-C9-N10-C11 -175°,0.224
5,C2-C3-S4-N5 -56°; C3-S4-N5-H19 99°; N8-C9-N10-C11 -174°,0.274

C#C[C@@]1(S(N)(=O)=O)N[C@H](NC)C[C@@H]2CNN[C@@H]21:

conformer,shape,relative energy (eV)
1,C2-C3-S4-N5 -179°; C3-S4-N5-H19 -69°; N8-C9-N10-C11 -75°; C2 on C3 axial; S4 on C3 equatorial; N10 on C9 equatorial; C14 on C13 equatorial; N16 on C17 axial,0.000
2,C2-C3-S4-N5 -179°; C3-S4-N5-H19 59°; N8-C9-N10-C11 78°; C2 on C3 axial; S4 on C3 equatorial; N10 on C9 equatorial; C14 on C13 equatorial; N16 on C17 axial,0.021
3,C2-C3-S4-N5 51°; C3-S4-N5-H19 60°; N8-C9-N10-C11 75°; C2 on C3 axial; S4 on C3 equatorial; N10 on C9 equatorial; C14 on C13 equatorial; N16 on C17 axial,0.094
4,C2-C3-S4-N5 -75°; C3-S4-N5-H19 -65°; N8-C9-N10-C11 66°; C2 on C3 axial; S4 on C3 equatorial; N10 on C9 equatorial; C14 on C13 equatorial; N16 on C17 axial,0.096
5,C2-C3-S4-N5 178°; C3-S4-N5-H19 90°; N8-C9-N10-C11 -73°; C2 on C3 axial; S4 on C3 equatorial; N10 on C9 equatorial; C14 on C13 equatorial; N16 on C17 axial,0.106

C#C[C@@]1(S)[C@@H](Cl)CC[C@]1(C(=O)O)C(F)(F)F:

conformer,shape,relative energy (eV)
1,C2-C3-S4-H18 -65°; C8-C9-C10-O11 -8°; C9-C10-O12-H24 -179°; C8-C9-C13-F14 58°,0.000
2,C2-C3-S4-H18 37°; C8-C9-C10-O11 -15°; C9-C10-O12-H24 -8°; C8-C9-C13-F14 -55°,0.035
3,C2-C3-S4-H18 65°; C8-C9-C10-O11 170°; C9-C10-O12-H24 -179°; C8-C9-C13-F14 -52°,0.057
4,C2-C3-S4-H18 50°; C8-C9-C10-O11 -4°; C9-C10-O12-H24 179°; C8-C9-C13-F14 -163°,0.099
5,C2-C3-S4-H18 51°; C8-C9-C10-O11 179°; C9-C10-O12-H24 179°; C8-C9-C13-F14 -42°,0.141

C#C[C@@]1(S)[C@H](Cl)CC[C@]1(C(=O)O)C(F)(F)F:

conformer,shape,relative energy (eV)
1,C2-C3-S4-H18 63°; C8-C9-C10-O11 24°; C9-C10-O12-H24 -178°; C8-C9-C13-F14 -167°,0.000
2,C2-C3-S4-H18 -62°; C8-C9-C10-O11 25°; C9-C10-O12-H24 -178°; C8-C9-C13-F14 75°,0.039
3,C2-C3-S4-H18 63°; C8-C9-C10-O11 4°; C9-C10-O12-H24 -9°; C8-C9-C13-F14 -168°,0.066
4,C2-C3-S4-H18 -62°; C8-C9-C10-O11 -154°; C9-C10-O12-H24 178°; C8-C9-C13-F14 74°,0.109
5,C2-C3-S4-H18 -58°; C8-C9-C10-O11 160°; C9-C10-O12-H24 -179°; C8-C9-C13-F14 173°,0.144